# Conformers, computed (gas phase, atoms numbered as in the SMILES, hydrogens last, ±0.1 kcal/mol)

## O=[N+]([O-])[C@@]1(CCO)CC[C@H]1C[C@@H](C#CCl)c1nccs1

conformer  shape                                                                                          energy above the lowest (kcal/mol)
1          O1-N2-C4-C5 -125°; N2-C4-C5-C6 55°; C4-C5-C6-O7 67°; C5-C6-O7-H25 -174°; C9-C10-C11-C12 -87°   0.00
2          O1-N2-C4-C5 37°; N2-C4-C5-C6 64°; C4-C5-C6-O7 176°; C5-C6-O7-H25 69°; C9-C10-C11-C12 -64°      0.57
3          O1-N2-C4-C5 76°; N2-C4-C5-C6 -62°; C4-C5-C6-O7 -167°; C5-C6-O7-H25 -173°; C9-C10-C11-C12 -86°  0.95
4          O1-N2-C4-C5 -151°; N2-C4-C5-C6 74°; C4-C5-C6-O7 -53°; C5-C6-O7-H25 -55°; C9-C10-C11-C12 -68°   1.02
5          O1-N2-C4-C5 60°; N2-C4-C5-C6 58°; C4-C5-C6-O7 178°; C5-C6-O7-H25 -67°; C9-C10-C11-C12 -86°     1.10

## O=[N+]([O-])[C@@]1(CCO)CC[C@H]1C[C@H](C#CCl)c1nccs1

conformer  shape                                                                                                                           energy above the lowest (kcal/mol)
1          O1-N2-C4-C5 -139°; N2-C4-C5-C6 -172°; C4-C5-C6-O7 65°; C5-C6-O7-H25 41°; C9-C10-C11-C12 -159°; hydrogen bond O7-H···N17 1.97 Å  0.00
2          O1-N2-C4-C5 38°; N2-C4-C5-C6 59°; C4-C5-C6-O7 61°; C5-C6-O7-H25 -176°; C9-C10-C11-C12 180°                                      0.18
3          O1-N2-C4-C5 35°; N2-C4-C5-C6 73°; C4-C5-C6-O7 -53°; C5-C6-O7-H25 -54°; C9-C10-C11-C12 -83°                                      1.35
4          O1-N2-C4-C5 38°; N2-C4-C5-C6 60°; C4-C5-C6-O7 62°; C5-C6-O7-H25 -177°; C9-C10-C11-C12 178°                                      1.36
5          O1-N2-C4-C5 62°; N2-C4-C5-C6 59°; C4-C5-C6-O7 176°; C5-C6-O7-H25 71°; C9-C10-C11-C12 -74°                                       1.54

## CC(=O)Nc1ccc(C(C)=O)cn1

conformer  shape                                                  energy above the lowest (kcal/mol)
1          C1-C2-N4-C5 -179°; C2-N4-C5-C6 -1°; C7-C8-C9-C10 180°  0.00
2          C1-C2-N4-C5 0°; C2-N4-C5-C6 179°; C7-C8-C9-C10 -180°   3.43
3          C1-C2-N4-C5 0°; C2-N4-C5-C6 -179°; C7-C8-C9-C10 0°     4.31
4          C1-C2-N4-C5 -2°; C2-N4-C5-C6 2°; C7-C8-C9-C10 179°     4.59
5          C1-C2-N4-C5 0°; C2-N4-C5-C6 1°; C7-C8-C9-C10 0°        5.46